Conformers (calculated, isolated molecules, atoms numbered as in the SMILES, hydrogens last, from a machine-learned potential, ±0.1 kcal/mol):

**CN(C)[C@@H]1CC[C@@H]2CC[C@@H]2CS1**

conformer,shape,energy above the lowest (kcal/mol)
1,C1-N2-C4-C5 -163°,0.00
2,C1-N2-C4-C5 -48°,0.15
3,C1-N2-C4-C5 72°,0.94
4,C1-N2-C4-C5 -172°,1.21
5,C1-N2-C4-C5 66°,1.31

**CN(C)[C@@H]1CC[C@@H]2CC[C@H]2CS1**

conformer,shape,energy above the lowest (kcal/mol)
1,C1-N2-C4-C5 -160°,0.00
2,C1-N2-C4-C5 -53°,0.65
3,C1-N2-C4-C5 -166°,2.70
4,C1-N2-C4-C5 -42°,2.97
5,C1-N2-C4-C5 172°,4.65